Bond dissociation enthalpies, calculated (isolated molecules, 298.15 K, machine-learned potential, ±0.5 kcal/mol)

Sc1ccncc1OCc1snc2c1CCC2:

| bond | radicals formed | bond dissociation enthalpy (kcal/mol) |
| --- | --- | --- |
| C-H | Sc1[c]cncc1OCc1snc2c1CCC2 + hydrogen atom, [H] | 113.2 |
| C-H | Sc1c[c]ncc1OCc1snc2c1CCC2 + hydrogen atom, [H] | 108.2 |
| C-H | Sc1ccn[c]c1OCc1snc2c1CCC2 + hydrogen atom, [H] | 106.0 |
| C-C | [CH2]Oc1cnccc1S + [c]1snc2c1CCC2 | 105.8 |
| C-O | Sc1[c]cncc1 + [O]Cc1snc2c1CCC2 | 104.2 |
| C-H | Sc1ccncc1OCc1snc2c1C[CH]C2 + hydrogen atom, [H] | 97.6 |
| C-S | sulfanyl radical, [SH] + [c]1ccncc1OCc1snc2c1CCC2 | 89.2 |
| C-H | Sc1ccncc1OCc1snc2c1CC[CH]2 + hydrogen atom, [H] | 88.3 |
| C-H | Sc1ccncc1OCc1snc2c1[CH]CC2 + hydrogen atom, [H] | 87.9 |
| C-H | Sc1ccncc1O[CH]c1snc2c1CCC2 + hydrogen atom, [H] | 85.3 |
| S-H | [S]c1ccncc1OCc1snc2c1CCC2 + hydrogen atom, [H] | 85.1 |
| C-O | [O]c1cnccc1S + [CH2]c1snc2c1CCC2 | 48.4 |

CC(C)(C)CNC(=O)c1cccc(C(C)(C)C)c1:

| bond | radicals formed | bond dissociation enthalpy (kcal/mol) |
| --- | --- | --- |
| C-H | CC(C)(C)CNC(=O)c1c[c]cc(C(C)(C)C)c1 + hydrogen atom, [H] | 112.4 |
| C-H | CC(C)(C)CNC(=O)c1cc[c]c(C(C)(C)C)c1 + hydrogen atom, [H] | 111.5 |
| C-H | CC(C)(C)CNC(=O)c1[c]ccc(C(C)(C)C)c1 + hydrogen atom, [H] | 110.7 |
| C-H | CC(C)(C)CNC(=O)c1[c]c(C(C)(C)C)ccc1 + hydrogen atom, [H] | 109.1 |
| N-H | CC(C)(C)C[N]C(=O)c1cccc(C(C)(C)C)c1 + hydrogen atom, [H] | 105.5 |
| C-H | [CH2]C(C)(C)CNC(=O)c1cccc(C(C)(C)C)c1 + hydrogen atom, [H] | 102.0 |
| C-H | [CH2]C(C)(C)c1cccc(C(=O)NCC(C)(C)C)c1 + hydrogen atom, [H] | 102.0 |
| C-C | CC(C)(C)CN[C]=O + CC(C)(C)c1c[c]ccc1 | 101.2 |
| C-C | CC(C)(C)CNC(=O)c1c[c]ccc1 + tert-butyl radical, C[C](C)C | 98.7 |
| C-N | CC(C)(C)C[NH] + CC(C)(C)c1cccc([C]=O)c1 | 96.2 |
| C-N | [CH2]C(C)(C)C + CC(C)(C)c1cccc(C([NH])=O)c1 | 95.8 |
| C-H | CC(C)(C)[CH]NC(=O)c1cccc(C(C)(C)C)c1 + hydrogen atom, [H] | 94.0 |
| C-C | methyl radical, [CH3] + C[C](C)CNC(=O)c1cccc(C(C)(C)C)c1 | 88.1 |
| C-C | tert-butyl radical, C[C](C)C + [CH2]NC(=O)c1cccc(C(C)(C)C)c1 | 81.1 |
| C-C | C[C](C)c1cccc(C(=O)NCC(C)(C)C)c1 + methyl radical, [CH3] | 76.0 |

FC(F)(F)c1cccc2nnccc12:

| bond | radicals formed | bond dissociation enthalpy (kcal/mol) |
| --- | --- | --- |
| C-F | fluorine atom, [F] + F[C](F)c1cccc2nnccc12 | 117.2 |
| C-H | FC(F)(F)c1cc[c]c2nnccc12 + hydrogen atom, [H] | 115.8 |
| C-H | FC(F)(F)c1[c]ccc2nnccc12 + hydrogen atom, [H] | 114.2 |
| C-H | FC(F)(F)c1c[c]cc2nnccc12 + hydrogen atom, [H] | 113.7 |
| C-H | FC(F)(F)c1cccc2nnc[c]c12 + hydrogen atom, [H] | 112.1 |
| C-H | FC(F)(F)c1cccc2nn[c]cc12 + hydrogen atom, [H] | 111.0 |
| C-C | F[C](F)F + [c]1cccc2nnccc12 | 109.4 |

C#Cc1ccc(OO)cc1:

| bond | radicals formed | bond dissociation enthalpy (kcal/mol) |
| --- | --- | --- |
| C-C | [C]#C + OOc1cc[c]cc1 | 140.8 |
| C-H | [C]#Cc1ccc(OO)cc1 + hydrogen atom, [H] | 129.2 |
| C-H | C#Cc1c[c]c(OO)cc1 + hydrogen atom, [H] | 114.5 |
| C-H | C#Cc1[c]cc(OO)cc1 + hydrogen atom, [H] | 114.1 |
| O-H | C#Cc1ccc(O[O])cc1 + hydrogen atom, [H] | 86.4 |
| C-O | C#Cc1cc[c]cc1 + [O]O | 83.7 |
| O-O | C#Cc1ccc([O])cc1 + hydroxyl radical, [OH] | 21.0 |

COC(=S)CS(C)=O:

| bond | radicals formed | bond dissociation enthalpy (kcal/mol) |
| --- | --- | --- |
| C-H | [CH2]S(=O)CC(=S)OC + hydrogen atom, [H] | 101.0 |
| C-H | [CH2]OC(=S)CS(C)=O + hydrogen atom, [H] | 99.5 |
| C-O | methoxy radical, C[O] + CS(=O)C[C]=S | 94.3 |
| C-H | COC(=S)[CH]S(C)=O + hydrogen atom, [H] | 90.0 |
| C-C | CO[C]=S + [CH2]S(C)=O | 88.2 |
| C-O | methyl radical, [CH3] + CS(=O)CC([O])=S | 62.0 |
| C-S | COC(=S)C[S]=O + methyl radical, [CH3] | 55.0 |
| C-S | [CH2]C(=S)OC + C[S]=O | 42.1 |

NC(=O)c1cc(F)n[nH]1:

| bond | radicals formed | bond dissociation enthalpy (kcal/mol) |
| --- | --- | --- |
| C-F | NC(=O)c1c[c]n[nH]1 + fluorine atom, [F] | 129.5 |
| C-H | NC(=O)c1[c]c(F)n[nH]1 + hydrogen atom, [H] | 121.7 |
| N-H | [NH]C(=O)c1cc(F)n[nH]1 + hydrogen atom, [H] | 112.7 |
| C-C | N[C]=O + Fc1c[c][nH]n1 | 109.2 |
| N-H | NC(=O)C1=CC(F)=N[N]1 + hydrogen atom, [H] | 104.6 |
| C-N | amino radical, [NH2] + O=[C]c1cc(F)n[nH]1 | 101.6 |

C=CC(=C)S(C)(=O)=O:

| bond | radicals formed | bond dissociation enthalpy (kcal/mol) |
| --- | --- | --- |
| C-C | vinyl radical, [CH]=C + C=[C]S(C)(=O)=O | 115.2 |
| C-H | [CH]=CC(=C)S(C)(=O)=O + hydrogen atom, [H] | 111.9 |
| C-H | [CH]=C(C=C)S(C)(=O)=O + hydrogen atom, [H] | 111.7 |
| C-H | [CH2]S(=O)(=O)C(=C)C=C + hydrogen atom, [H] | 104.5 |
| C-H | C=[C]C(=C)S(C)(=O)=O + hydrogen atom, [H] | 101.6 |
| C-S | C=CC(=C)[S](=O)=O + methyl radical, [CH3] | 72.3 |
| C-S | C=[C]C=C + C[S](=O)=O | 70.0 |

O=C1CCC(Br)CC1F:

| bond | radicals formed | bond dissociation enthalpy (kcal/mol) |
| --- | --- | --- |
| C-F | O=C1[CH]CC(Br)CC1 + fluorine atom, [F] | 102.8 |
| C-H | O=C1CC[C](Br)CC1F + hydrogen atom, [H] | 98.0 |
| C-H | O=C1CCC(Br)[CH]C1F + hydrogen atom, [H] | 97.5 |
| C-H | O=C1C[CH]C(Br)CC1F + hydrogen atom, [H] | 96.2 |
| C-H | O=C1[CH]CC(Br)CC1F + hydrogen atom, [H] | 92.6 |
| C-H | O=C1CCC(Br)C[C]1F + hydrogen atom, [H] | 88.9 |
| C-Br | O=C1CC[CH]CC1F + bromine atom, [Br] | 70.8 |